Calculated positions (Å), relaxed molecules. Atoms in the order of the SMILES, hydrogens last

atom x y z
C1 -1.23 -2.59 0.46
S2 -1.29 -1.81 -1.16
C3 -0.98 -0.09 -0.68
C4 0.47 0.15 -0.28
O5 1.35 -0.24 -1.32
C6 0.75 1.62 -0.02
N7 0.03 2.05 1.14
O8 2.14 1.82 0.14
H9 -1.46 -3.65 0.31
H10 -1.98 -2.16 1.12
H11 -0.24 -2.51 0.91
H12 -1.21 0.50 -1.56
H13 -1.65 0.20 0.12
H14 0.70 -0.40 0.64
H15 1.05 -1.10 -1.64
H16 0.39 2.20 -0.88
H17 0.46 1.64 1.96
H18 0.11 3.05 1.25
H19 2.58 1.30 -0.54

Bonds of each atom but hydrogen, with their lengths:
C1: S2 1.80, H9 1.09, H10 1.09, H11 1.09
S2: C1 1.80, C3 1.81
C3: S2 1.81, C4 1.52, H12 1.08, H13 1.08
C4: C3 1.52, O5 1.42, C6 1.52, H14 1.10
O5: C4 1.42, H15 0.97
C6: C4 1.52, N7 1.43, O8 1.41, H16 1.10
N7: C6 1.43, H17 1.01, H18 1.01
O8: C6 1.41, H19 0.96

C4 [C@@H]: H14, O5, C6 clockwise seen from C3
C6 [C@@H]: H16, N7, O8 clockwise seen from C4

SMILES: CSC[C@@H](O)[C@@H](N)O


atom x y z
C1 -2.14 1.08 -1.81
C2 -0.91 0.72 -2.65
C3 -1.34 0.17 -4.00
C4 -0.03 -0.26 -1.93
C5 0.32 -1.56 -2.20
C6 1.15 -2.02 -1.14
C7 1.29 -0.99 -0.25
C8 2.04 -0.88 1.04
C9 1.23 -0.25 2.14
C10 0.01 -0.80 2.52
C11 -0.75 -0.22 3.52
C12 -0.30 0.93 4.17
C13 0.91 1.49 3.79
C14 1.68 0.90 2.78
N15 0.58 0.07 -0.74
H16 -2.74 0.19 -1.63
H17 -1.85 1.49 -0.84
H18 -2.75 1.82 -2.32
H19 -0.33 1.63 -2.82
H20 -1.93 -0.74 -3.88
H21 -0.48 -0.07 -4.63
H22 -1.95 0.90 -4.53
H23 0.01 -2.12 -3.07
H24 1.59 -3.00 -1.04
H25 2.96 -0.31 0.89
H26 2.35 -1.89 1.33
H27 -0.35 -1.69 2.01
H28 -1.70 -0.66 3.81
H29 -0.89 1.38 4.95
H30 1.27 2.39 4.28
H31 2.62 1.34 2.50
H32 0.45 0.94 -0.25

Bonds of each atom but hydrogen, with their lengths:
C1: C2 1.53, H16 1.09, H17 1.09, H18 1.09
C2: C1 1.53, C3 1.52, C4 1.50, H19 1.09
C3: C2 1.52, H20 1.09, H21 1.09, H22 1.09
C4: C2 1.50, C5 1.37, N15 1.38
C5: C4 1.37, C6 1.42, H23 1.08
C6: C5 1.42, C7 1.37, H24 1.08
C7: C6 1.37, C8 1.50, N15 1.37
C8: C7 1.50, C9 1.50, H25 1.09, H26 1.10
C9: C8 1.50, C10 1.39, C14 1.39
C10: C9 1.39, C11 1.38, H27 1.09
C11: C10 1.38, C12 1.40, H28 1.09
C12: C11 1.40, C13 1.39, H29 1.08
C13: C12 1.39, C14 1.40, H30 1.09
C14: C9 1.39, C13 1.40, H31 1.07
N15: C4 1.38, C7 1.37, H32 1.01

Aromatic bonds: C4:C5, C4:N15, C5:C6, C6:C7, C7:N15, C9:C10, C9:C14, C10:C11, C11:C12, C12:C13, C13:C14

SMILES: CC(C)c1ccc(Cc2ccccc2)[nH]1


atom x y z
C1 0.81 1.86 2.48
C2 0.61 0.91 1.33
O3 1.28 -0.09 1.19
C4 -0.50 1.28 0.36
C5 -0.49 0.45 -0.89
N6 -1.77 -0.03 -1.39
C7 -0.84 -0.98 -0.81
C8 -0.08 -1.87 -1.74
N9 0.70 -2.80 -1.13
O10 -0.17 -1.76 -2.95
H11 1.16 2.82 2.11
H12 -0.13 2.03 3.00
H13 1.55 1.45 3.17
H14 -0.44 2.35 0.14
H15 -1.45 1.13 0.88
H16 0.27 0.70 -1.63
H17 -1.71 -0.15 -2.40
H18 -1.11 -1.40 0.15
H19 0.97 -2.63 -0.17
H20 1.36 -3.28 -1.71

Bonds of each atom but hydrogen, with their lengths:
C1: C2 1.50, H11 1.09, H12 1.09, H13 1.09
C2: C1 1.50, O3 1.21, C4 1.52
O3: C2 1.21
C4: C2 1.52, C5 1.50, H14 1.09, H15 1.09
C5: C4 1.50, N6 1.46, C7 1.47, H16 1.09
N6: C5 1.46, C7 1.45, H17 1.02
C7: C5 1.47, N6 1.45, C8 1.49, H18 1.08
C8: C7 1.49, N9 1.36, O10 1.22
N9: C8 1.36, H19 1.01, H20 1.00
O10: C8 1.22

Double bonds: C2=O3, C8=O10

SMILES: CC(=O)C[C@@H]1N[C@H]1C(N)=O